## Conformers of CP(C)/C=C/[C@H]1CSCCO[C@@H]1CN (computed, gas phase, atoms numbered as in the SMILES, hydrogens last, ±0.1 kcal/mol)

conformer: shape | relative energy (kcal/mol)
1: C1-P2-C4-C5 132°; C4-C5-C6-C7 124°; O11-C12-C13-N14 -54°; C12-C13-N14-H33 50° | 0.00
2: C1-P2-C4-C5 -119°; C4-C5-C6-C7 122°; O11-C12-C13-N14 -55°; C12-C13-N14-H33 50° | 0.21
3: C1-P2-C4-C5 128°; C4-C5-C6-C7 -7°; O11-C12-C13-N14 61°; C12-C13-N14-H33 65° | 0.50
4: C1-P2-C4-C5 130°; C4-C5-C6-C7 123°; O11-C12-C13-N14 73°; C12-C13-N14-H33 -164° | 1.23
5: C1-P2-C4-C5 -125°; C4-C5-C6-C7 113°; O11-C12-C13-N14 -61°; C12-C13-N14-H33 51° | 1.69